# Electron affinities of radicals (computed, gas phase, 298.15 K, ±2 kJ/mol)

| radical | anion | electron affinity (kJ/mol) |
| --- | --- | --- |
| CC(C)[CH]C(=O)Cc1ccc(Cl)cc1 | CC(C)[CH-]C(=O)Cc1ccc(Cl)cc1 | 205 |
| CC(C)CC(=O)[CH]c1ccc(Cl)cc1 | CC(C)CC(=O)[CH-]c1ccc(Cl)cc1 | 219 |